## Tautomeric equilibria, computed (isolated molecules, 298.15 K, machine-learned potential, ±2 kJ/mol)

tautomer A: tautomer B | ΔH (A to B) (kJ/mol) | ΔG (A to B) (kJ/mol) | B at equilibrium (%)
COC(=O)C1CCC(OC(C)=O)C1: COC(O)=C1CCC(OC(C)=O)C1 | 114 | 109 | <1
COC(=O)C1CCC(OC(C)=O)C1: C=C(O)OC1CCC(C(=O)OC)C1 | 116 | 115 | <1